# Conformers (calculated, isolated molecules, atoms numbered as in the SMILES, hydrogens last, from a machine-learned potential, ±0.004 eV)

## CS[C@@H]1CC[C@@](Cl)(NN)S1

conformer: shape, ΔE (eV)
- 1: C1-S2-C3-C4 59°; C5-C6-N8-N9 -65°; C6-N8-N9-H20 81°, 0.000
- 2: C1-S2-C3-C4 57°; C5-C6-N8-N9 179°; C6-N8-N9-H20 39°, 0.003
- 3: C1-S2-C3-C4 -76°; C5-C6-N8-N9 178°; C6-N8-N9-H20 39°, 0.009
- 4: C1-S2-C3-C4 -176°; C5-C6-N8-N9 -180°; C6-N8-N9-H20 37°, 0.042
- 5: C1-S2-C3-C4 59°; C5-C6-N8-N9 69°; C6-N8-N9-H20 32°, 0.060

## O=C(O)CC1=NNCC1

- 1: O1-C2-O3-H10 0°; O1-C2-C4-C5 2°; C2-C4-C5-N6 120°, 0.000
- 2: O1-C2-O3-H10 178°; O1-C2-C4-C5 -173°; C2-C4-C5-N6 -7°; hydrogen bond O3-H···N6 1.77 Å, 0.016
- 3: O1-C2-O3-H10 0°; O1-C2-C4-C5 -6°; C2-C4-C5-N6 -115°, 0.023
- 4: O1-C2-O3-H10 -1°; O1-C2-C4-C5 144°; C2-C4-C5-N6 -105°, 0.073

## O=C(N[C@@H]1CO[C@@H]2CCC[C@@H](C(F)F)[C@@H]12)c1cnsn1

- 1: O1-C2-N3-C4 4°; C2-N3-C4-C5 -69°; C10-C11-C12-F13 -53°; O1-C2-C16-C17 0°; O6 on C7 equatorial; C12 on C11 axial; C4 on C15 equatorial, 0.000
- 2: O1-C2-N3-C4 -4°; C2-N3-C4-C5 62°; C10-C11-C12-F13 -169°; O1-C2-C16-C17 -2°; O6 on C7 equatorial; C12 on C11 axial; C4 on C15 equatorial, 0.017
- 3: O1-C2-N3-C4 2°; C2-N3-C4-C5 -73°; C10-C11-C12-F13 -168°; O1-C2-C16-C17 -1°; O6 on C7 equatorial; C12 on C11 axial; C4 on C15 equatorial, 0.022
- 4: O1-C2-N3-C4 1°; C2-N3-C4-C5 -178°; C10-C11-C12-F13 -179°; O1-C2-C16-C17 2°; O6 on C7 equatorial; C12 on C11 axial; C4 on C15 equatorial, 0.030